Molecules in contact, calculated (isolated molecules, best geometry found, against the relaxed molecules far apart, machine-learned potential, ±0.1 kcal/mol)

| pair | binding energy (kcal/mol) | closest contact |
| --- | --- | --- |
| dimethylamine, CNC with aniline, Nc1ccccc1 | 6.4 | N···H 2.10 Å |